Computed geometry (isolated molecules, Å, at the energy minimum):

**C=C(C)[N+](=O)[O-], C3H5NO2**

11
C3H5NO2
C -0.964 -0.817 -0.805
C -0.151 -0.062 -0.075
C 1.320 -0.203 0.090
N -0.756 1.063 0.672
O 0.017 1.770 1.306
O -1.964 1.226 0.619
H -0.560 -1.645 -1.365
H -2.021 -0.613 -0.843
H 1.663 -1.047 -0.502
H 1.837 0.697 -0.232
H 1.579 -0.369 1.134

Rotational constants (GHz): 5.531, 3.879, 2.313

**C=C(C)c1ccc(Cl)cc1, C9H9Cl**

19
C9H9Cl
C 2.033 -0.635 1.398
C 1.493 -0.202 0.252
C 2.357 0.108 -0.938
C 0.030 -0.027 0.104
C -0.586 -0.141 -1.145
C -1.962 -0.002 -1.289
C -2.736 0.269 -0.172
Cl -4.449 0.452 -0.339
C -2.152 0.411 1.081
C -0.778 0.267 1.208
H 3.103 -0.741 1.500
H 1.425 -0.910 2.248
H 2.187 -0.605 -1.746
H 3.409 0.059 -0.666
H 2.140 1.102 -1.331
H 0.006 -0.352 -2.024
H -2.430 -0.102 -2.257
H -2.766 0.643 1.938
H -0.324 0.407 2.178

Rotational constants (GHz): 3.597, 0.559, 0.492